Tautomeric equilibria (calculated, isolated molecules, 298.15 K, ±0.5 kcal/mol)

| tautomer A | tautomer B | ΔH (A to B) (kcal/mol) | ΔG (A to B) (kcal/mol) | B at equilibrium (%) |
| --- | --- | --- | --- | --- |
| CC(O)=NC(=N)Cc1cccs1 | CC(=O)NC(=N)Cc1cccs1 | -4.0 | -4.8 | >99 |
| C=C(O)N=C(N)Cc1cccs1 | CC(=O)NC(=N)Cc1cccs1 | -20.1 | -21.0 | >99 |
| CC(=O)N=C(N)Cc1cccs1 | CC(=O)NC(=N)Cc1cccs1 | 2.2 | 1.8 | 4 |
| C=C(O)NC(=N)Cc1cccs1 | CC(=O)NC(=N)Cc1cccs1 | -17.8 | -18.7 | >99 |
| CC(=O)c1cccc(C(O)=NCC(C)(C)C)c1 | CC(=O)c1cccc(C(=O)NCC(C)(C)C)c1 | -13.1 | -13.0 | >99 |
| C=C(O)c1cccc(C(O)=NCC(C)(C)C)c1 | CC(=O)c1cccc(C(=O)NCC(C)(C)C)c1 | -25.7 | -25.9 | >99 |
| C=C(O)c1cccc(C(=O)NCC(C)(C)C)c1 | CC(=O)c1cccc(C(=O)NCC(C)(C)C)c1 | -12.3 | -12.8 | >99 |
| C=Cc1ccnc(C(=C)O)n1 | C=Cc1ccnc(C(C)=O)n1 | -3.9 | -4.7 | >99 |
| CC(C)C1N=C(O)C1c1ccc(N)cc1 | CC(C)C1NC(=O)C1c1ccc(N)cc1 | -15.2 | -15.4 | >99 |
| CC(C)C1NC(O)=C1c1ccc(N)cc1 | CC(C)C1NC(=O)C1c1ccc(N)cc1 | -26.7 | -26.8 | >99 |
| COCC(=O)C1=CC=CC(=S)C1 | COCC(=O)c1cccc(S)c1 | -23.8 | -23.7 | >99 |
| COC=C(O)C1=CC=CC(=S)C1 | COCC(=O)c1cccc(S)c1 | -27.2 | -27.0 | >99 |
| COC=C(O)c1cccc(S)c1 | COCC(=O)c1cccc(S)c1 | -6.1 | -5.8 | >99 |
| NC(=O)C=C(O)OC(O)=Cc1ccc(F)cc1 | NC(=O)CC(=O)OC(=O)Cc1ccc(F)cc1 | -22.9 | -23.8 | >99 |
| NC(=O)CC(=O)OC(O)=Cc1ccc(F)cc1 | NC(=O)CC(=O)OC(=O)Cc1ccc(F)cc1 | -14.2 | -14.6 | >99 |
| N=C(O)CC(=O)OC(=O)Cc1ccc(F)cc1 | NC(=O)CC(=O)OC(=O)Cc1ccc(F)cc1 | -13.4 | -13.8 | >99 |
| N=C(O)CC(=O)OC(O)=Cc1ccc(F)cc1 | NC(=O)CC(=O)OC(=O)Cc1ccc(F)cc1 | -26.9 | -27.4 | >99 |
| C=C(O)c1cccc(NCCC)c1 | CCCNc1cccc(C(C)=O)c1 | -12.7 | -12.9 | >99 |
| NCNC(O)=C(F)CC(=O)O | NCNC(=O)C(F)CC(=O)O | -27.9 | -27.9 | >99 |
| NCN=C(O)C(F)C=C(O)O | NCNC(=O)C(F)CC(=O)O | -35.8 | -35.8 | >99 |
| NCNC(O)=C(F)C=C(O)O | NCNC(=O)C(F)CC(=O)O | -45.0 | -45.9 | >99 |
| NCNC(=O)C(F)C=C(O)O | NCNC(=O)C(F)CC(=O)O | -21.8 | -21.9 | >99 |
| C=C1N=CC(C(C)C)=CN1 | Cc1ncc(C(C)C)cn1 | -25.0 | -25.4 | >99 |
| OC=C(O)CC(O)C(F)F | O=C(CO)CC(O)C(F)F | -9.9 | -9.9 | >99 |
| OCC(O)=CC(O)C(F)F | O=C(CO)CC(O)C(F)F | -12.2 | -12.6 | >99 |
| O=CC(O)CC(O)C(F)F | O=C(CO)CC(O)C(F)F | -4.2 | -5.1 | >99 |
| C=NC(O)=CC(C)(C)C | C=NC(=O)CC(C)(C)C | -14.6 | -15.2 | >99 |
| CC(=O)OC=C(O)NCCN | CC(=O)OCC(=O)NCCN | -27.6 | -27.4 | >99 |
| C=C(O)OCC(O)=NCCN | CC(=O)OCC(=O)NCCN | -39.0 | -41.1 | >99 |
| CC(=O)OCC(O)=NCCN | CC(=O)OCC(=O)NCCN | -11.3 | -12.4 | >99 |
| C=C(O)OC=C(O)NCCN | CC(=O)OCC(=O)NCCN | -52.6 | -52.8 | >99 |